# Conformers, calculated (gas phase, atoms numbered as in the SMILES, hydrogens last, from a machine-learned potential, ±0.4 kJ/mol)

## CCCO/C=C\S(C)(=O)=O

conformer: shape | ΔE (kJ/mol)
1: C1-C2-C3-O4 -59°; C2-C3-O4-C5 -78°; C3-O4-C5-C6 158°; C5-C6-S7-C8 64° | 0.0
2: C1-C2-C3-O4 63°; C2-C3-O4-C5 -172°; C3-O4-C5-C6 166°; C5-C6-S7-C8 65° | 2.8
3: C1-C2-C3-O4 -176°; C2-C3-O4-C5 -76°; C3-O4-C5-C6 155°; C5-C6-S7-C8 64° | 4.6
4: C1-C2-C3-O4 -179°; C2-C3-O4-C5 -176°; C3-O4-C5-C6 -168°; C5-C6-S7-C8 -62° | 5.5

## C=CCSSCCC#N

1: C1-C2-C3-S4 -112°; C2-C3-S4-S5 63°; C3-S4-S5-C6 98°; S4-S5-C6-C7 -58°; S5-C6-C7-C8 -59° | 0.0
2: C1-C2-C3-S4 113°; C2-C3-S4-S5 -65°; C3-S4-S5-C6 -86°; S4-S5-C6-C7 -67°; S5-C6-C7-C8 180° | 2.1
3: C1-C2-C3-S4 116°; C2-C3-S4-S5 -78°; C3-S4-S5-C6 107°; S4-S5-C6-C7 -74°; S5-C6-C7-C8 -63° | 3.1
4: C1-C2-C3-S4 115°; C2-C3-S4-S5 -63°; C3-S4-S5-C6 -98°; S4-S5-C6-C7 66°; S5-C6-C7-C8 178° | 5.3
5: C1-C2-C3-S4 115°; C2-C3-S4-S5 -74°; C3-S4-S5-C6 109°; S4-S5-C6-C7 -71°; S5-C6-C7-C8 -179° | 5.5

## C#CCCc1cccc(-c2ccc(C#N)cc2)c1

1: C2-C3-C4-C5 64°; C3-C4-C5-C6 87°; C8-C9-C10-C11 38° | 0.0
2: C2-C3-C4-C5 63°; C3-C4-C5-C6 83°; C8-C9-C10-C11 141° | 1.2
3: C2-C3-C4-C5 -180°; C3-C4-C5-C6 86°; C8-C9-C10-C11 -39° | 1.5
4: C2-C3-C4-C5 180°; C3-C4-C5-C6 92°; C8-C9-C10-C11 38° | 1.7
5: C2-C3-C4-C5 64°; C3-C4-C5-C6 -101°; C8-C9-C10-C11 -39° | 2.2

## CN(c1cc[nH]c1)[C@@](C)(N)[C@@H]1C[C@@H](O)S1

1: C1-N2-C3-C4 -43°; C1-N2-C8-C9 73°; N2-C8-N10-H26 -66°; N2-C8-C11-C12 -172°; C12-C13-O14-H32 58° | 0.0
2: C1-N2-C3-C4 23°; C1-N2-C8-C9 39°; N2-C8-N10-H26 -65°; N2-C8-C11-C12 -78°; C12-C13-O14-H32 167° | 2.4
3: C1-N2-C3-C4 49°; C1-N2-C8-C9 50°; N2-C8-N10-H26 54°; N2-C8-C11-C12 176°; C12-C13-O14-H32 164° | 2.8
4: C1-N2-C3-C4 -155°; C1-N2-C8-C9 54°; N2-C8-N10-H26 -176°; N2-C8-C11-C12 -77°; C12-C13-O14-H32 57° | 5.9
5: C1-N2-C3-C4 162°; C1-N2-C8-C9 -131°; N2-C8-N10-H26 -174°; N2-C8-C11-C12 -67°; C12-C13-O14-H32 57° | 12.7